## (AgBr)5 clusters by shape (from a machine-learned potential, ±0.4 kcal/mol), computed

shape,neighbours per atom,length × width × height (Å),energy above the lowest (kcal/mol)
puckered ring,2.0,5.7 × 5.5 × 3.7,0.0
flat ring,2.0,7.8 × 7.6 × 0.1,5.2

Lowest (Å):
10
Ag5Br5
Br     -1.268     -4.468     -3.392
Ag      0.624      0.332     -0.812
Ag     -2.142      0.303     -1.935
Ag      2.421     -2.040     -0.941
Br     -1.497      0.475      0.435
Ag     -1.896     -2.125     -3.781
Br      2.026     -4.155      0.243
Ag      0.356     -4.198     -1.569
Br      2.724      0.120     -2.085
Br     -2.688      0.144     -4.325

---

## (CaO)16 clusters by shape (±1.7 kJ/mol)

shape                        neighbours per atom  length × width × height (Å)  energy above the lowest of the shapes tried (kJ/mol)
hollow cage                  3.0                  7.4 × 6.8 × 6.8              472
block of 2 × 4 × 4 atoms     4.0                  6.9 × 6.9 × 2.4              0
stack of 4 rings of 8 atoms  3.5                  6.8 × 5.5 × 5.5              288

Lowest (Å):
32
Ca16O16
Ca      0.162      0.337      0.333
O       0.118      0.258      2.537
Ca      0.078      0.237      4.834
O       0.213      0.347      7.041
O       0.102      2.541      0.256
Ca      0.015      2.556      2.554
O       0.066      2.535      4.856
Ca      0.075      2.554      7.152
Ca      0.048      4.840      0.240
O       0.053      4.858      2.536
Ca      0.015      4.838      4.838
O       0.115      4.853      7.136
O       0.175      7.048      0.351
Ca      0.053      7.156      2.559
O       0.106      7.136      4.856
Ca      0.164      7.057      7.059
O       2.271      0.358      0.340
Ca      2.410      0.247      2.547
O       2.370      0.264      4.845
Ca      2.322      0.340      7.050
Ca      2.393      2.566      0.229
O       2.406      2.543      2.528
Ca      2.457      2.562      4.830
O       2.366      2.544      7.129
O       2.340      4.862      0.250
Ca      2.444      4.844      2.548
O       2.406      4.863      4.851
Ca      2.407      4.841      7.150
Ca      2.284      7.066      0.330
O       2.344      7.142      2.534
Ca      2.398      7.159      4.832
O       2.272      7.047      7.040

---

## (CsCl)20 clusters by shape (±0.017 eV)

{"shape": "hollow cage", "neighbours per atom": "3.0", "length × width × height (Å)": "14.9 × 13.5 × 8.4", "energy above the lowest of the shapes tried (eV)": "4.13"}
{"shape": "block of 2 × 4 × 5 atoms", "neighbours per atom": "4.1", "length × width × height (Å)": "13.6 × 10.2 × 3.5", "energy above the lowest of the shapes tried (eV)": "0.00"}
{"shape": "stack of 4 rings of 10 atoms", "neighbours per atom": "3.5", "length × width × height (Å)": "10.9 × 10.4 × 10.1", "energy above the lowest of the shapes tried (eV)": "2.60"}
{"shape": "stack of 5 rings of 8 atoms", "neighbours per atom": "3.6", "length × width × height (Å)": "13.4 × 8.2 × 8.2", "energy above the lowest of the shapes tried (eV)": "1.97"}

Lowest (Å):
Cs 0.097 0.306 0.403
Cl 0.114 0.217 3.685
Cs 0.062 0.189 7.052
Cl 0.120 0.212 10.420
Cs 0.120 0.299 13.702
Cl 0.117 3.580 0.290
Cs 0.027 3.605 3.670
Cl 0.102 3.552 7.051
Cs 0.027 3.601 10.432
Cl 0.123 3.573 13.813
Cs 0.037 6.953 0.264
Cl 0.079 7.007 3.642
Cs 0.004 6.970 7.052
Cl 0.090 7.002 10.461
Cs 0.034 6.946 13.838
Cl 0.214 10.240 0.409
Cs 0.037 10.382 3.699
Cl 0.136 10.335 7.052
Cs 0.034 10.376 10.406
Cl 0.208 10.234 13.695
Cl 3.295 0.337 0.405
Cs 3.479 0.191 3.693
Cl 3.375 0.231 7.047
Cs 3.484 0.188 10.400
Cl 3.318 0.338 13.690
Cs 3.474 3.624 0.260
Cl 3.430 3.566 3.638
Cs 3.506 3.597 7.048
Cl 3.430 3.562 10.456
Cs 3.481 3.626 13.832
Cl 3.394 6.997 0.290
Cs 3.482 6.967 3.670
Cl 3.407 7.014 7.051
Cs 3.494 6.964 10.431
Cl 3.390 6.997 13.811
Cs 3.412 10.271 0.404
Cl 3.402 10.355 3.685
Cs 3.449 10.378 7.051
Cl 3.398 10.351 10.416
Cs 3.406 10.271 13.698

---

## (TlF)16 clusters by shape (±1.7 kJ/mol)

| shape | neighbours per atom | length × width × height (Å) | energy above the lowest of the shapes tried (kJ/mol) |
| --- | --- | --- | --- |
| hollow cage | 3.0 | 13.7 × 4.3 × 4.3 | 55 |
| irregular | 2.8 | 9.8 × 7.6 × 6.0 | 0 |

Lowest (Å):
F (-1.02, -0.01, 5.04); Tl (-0.67, -2.30, 4.29); Tl (-3.05, 0.66, 3.92); F (-2.34, -1.29, 2.69); Tl (1.27, 0.67, 5.36); F (1.35, -1.12, 3.71); F (-1.69, 1.72, 2.31); F (1.21, 2.25, 3.58); Tl (-0.61, 3.71, 2.91); Tl (-2.58, -3.31, 1.50); Tl (-0.91, 0.30, 0.36); F (-2.06, -2.41, -0.67); Tl (2.19, -2.09, 1.67); F (-0.13, -2.96, 1.49); Tl (2.72, 2.22, 1.70); F (1.77, 0.17, 0.76); F (0.75, 3.32, 0.95); F (-1.42, 2.33, -1.12); Tl (0.28, 3.96, -1.29); Tl (-2.95, -2.42, -2.89); Tl (-2.70, 2.26, -3.09); F (-2.40, -0.14, -3.24); Tl (-0.03, -3.80, -0.91); F (-0.56, -2.57, -3.39); Tl (2.95, 0.04, -1.41); F (1.65, -2.13, -1.33); F (1.79, 2.14, -1.84); F (-0.54, 1.98, -4.20); Tl (1.83, 2.19, -4.24); Tl (-0.73, -0.36, -4.98); Tl (1.81, -2.61, -3.71); F (1.56, -0.22, -3.81)